## Torsional energies of C#CC/C=N/C(C)=O, calculated (isolated molecules, the rest relaxed at each angle, atoms numbered as in the SMILES, hydrogens last, ±0.1 kcal/mol)

C2-C3-C4-N5 angle (degrees)	relative energy (kcal/mol)
0	1.0
60	2.6
120	0.0
180	1.0
240	0.0
300	2.6